Enthalpies of homolysis, calculated (gas phase, 298.15 K, some bonds left out, ±0.02 eV):

CC(=O)Oc1cc(OC(C)=O)on1:

bond,radicals formed,enthalpy of homolysis (eV)
C-H,CC(=O)Oc1[c]c(OC(C)=O)on1 + [H],5.319
C-O,CC(=O)Oc1c[c]on1 + CC([O])=O,4.575
C-O,CC([O])=O + CC(=O)Oc1c[c]no1,4.432
C-H,[CH2]C(=O)Oc1cc(OC(C)=O)on1 + [H],4.273
C-H,[CH2]C(=O)Oc1cc(OC(C)=O)no1 + [H],4.263
C-C,CC(=O)Oc1cc(O[C]=O)on1 + [CH3],4.190
C-C,[CH3] + CC(=O)Oc1cc(O[C]=O)no1,4.103
C-O,C[C]=O + CC(=O)Oc1cc([O])no1,3.362
C-O,CC(=O)Oc1cc([O])on1 + C[C]=O,2.774

COCSCNC(C)=O:

bond,radicals formed,enthalpy of homolysis (eV)
N-H,COCSC[N]C(C)=O + [H],4.700
C-H,[CH2]C(=O)NCSCOC + [H],4.264
C-H,[CH2]OCSCNC(C)=O + [H],4.228
C-N,COCSC[NH] + C[C]=O,4.201
C-N,[CH2]SCOC + CC([NH])=O,3.910
C-H,COCS[CH]NC(C)=O + [H],3.890
C-C,COCSCN[C]=O + [CH3],3.850
C-O,[CH3] + CC(=O)NCSC[O],3.573
C-O,C[O] + [CH2]SCNC(C)=O,3.486
C-S,[CH2]OC + CC(=O)NC[S],3.197
C-S,COC[S] + [CH2]NC(C)=O,2.999

OCc1c[nH]c(Cc2ccccc2)n1:

bond,radicals formed,enthalpy of homolysis (eV)
C-H,OCc1[c][nH]c(Cc2ccccc2)n1 + [H],5.232
C-H,OCc1c[nH]c(Cc2cc[c]cc2)n1 + [H],4.902
C-H,OCc1c[nH]c(Cc2c[c]ccc2)n1 + [H],4.891
C-H,OCc1c[nH]c(Cc2[c]cccc2)n1 + [H],4.886
C-C,[CH2]O + [c]1c[nH]c(Cc2ccccc2)n1,4.608
O-H,[O]Cc1c[nH]c(Cc2ccccc2)n1 + [H],4.582
C-C,OCc1c[nH][c]n1 + [CH2]c1ccccc1,4.262
N-H,OCC1=C[N]C(Cc2ccccc2)=N1 + [H],4.008
C-C,[CH2]c1nc(CO)c[nH]1 + [c]1ccccc1,3.977
C-O,[OH] + [CH2]c1c[nH]c(Cc2ccccc2)n1,3.617
C-H,O[CH]c1c[nH]c(Cc2ccccc2)n1 + [H],3.606
C-H,OCc1c[nH]c([CH]c2ccccc2)n1 + [H],3.587

O=C(O)C1NCNC(C(F)F)C1O:

bond,radicals formed,enthalpy of homolysis (eV)
C-F,O=C(O)C1NCNC([CH]F)C1O + [F],5.298
O-H,[O]C(=O)C1NCNC(C(F)F)C1O + [H],4.881
C-O,O=[C]C1NCNC(C(F)F)C1O + [OH],4.865
O-H,[O]C1C(C(=O)O)NCNC1C(F)F + [H],4.636
C-H,O=C(O)C1NCNC([C](F)F)C1O + [H],4.493
N-H,O=C(O)C1NC[N]C(C(F)F)C1O + [H],4.365
N-H,O=C(O)C1[N]CNC(C(F)F)C1O + [H],4.351
C-H,O=C(O)C1NCNC(C(F)F)[C]1O + [H],4.102
C-H,O=C(O)C1N[CH]NC(C(F)F)C1O + [H],4.063
C-H,O=C(O)C1NCN[C](C(F)F)C1O + [H],3.981
C-C,O=C(O)C1NCN[CH]C1O + F[CH]F,3.874
C-C,O=[C]O + OC1[CH]NCNC1C(F)F,3.762